Proton affinities (calculated, gas phase, 298.15 K, ±2 kJ/mol)

CS(=O)(=O)CCCl:

ion formed,atom,proton affinity (kJ/mol)
CS(=O)(=[OH+])CCCl,O,809.7

C[Si](C)(C)C1=CC(=O)OC1=O:

ion formed,atom,proton affinity (kJ/mol)
C[Si](C)(C)C1=CC(=[OH+])OC1=O,O,806.0
C[Si](C)(C)C1=CC(=O)OC1=[OH+],O,799.7

CN(C)c1cscc1CN:

ion formed,atom,proton affinity (kJ/mol)
C[NH+](C)c1cscc1CN,N,993.1
CN(C)c1cscc1C[NH3+],N,973.2

OCOC1CCCC1:

ion formed,atom,proton affinity (kJ/mol)
OC[OH+]C1CCCC1,O,825.6

CC(=O)OC(Cl)CO:

ion formed,atom,proton affinity (kJ/mol)
CC(=[OH+])OC(Cl)CO,O,836.4

CN(C)C1CC(=O)N(C(C)(C)C)C1:

ion formed,atom,proton affinity (kJ/mol)
C[NH+](C)C1CC(=O)N(C(C)(C)C)C1,N,944.2
CN(C)C1CC(=[OH+])N(C(C)(C)C)C1,O,927.5

NC1CC(C2CC2)C(=O)O1:

ion formed,atom,proton affinity (kJ/mol)
[NH3+]C1CC(C2CC2)C(=O)O1,N,861.8

N#CCC1CCCC1CN:

ion formed,atom,proton affinity (kJ/mol)
N#CCC1CCCC1C[NH3+],N,947.0
[NH+]#CCC1CCCC1CN,N,823.8